## Effects of one substituent, calculated (isolated molecules, 298.15 K, ±0.02 eV)

### Bond dissociation enthalpy

| substituent | molecule | product | bond dissociation enthalpy (eV) |
| --- | --- | --- | --- |
| ethyl | CCc1ccc(CO)nn1 | CCc1c[c]c(CO)nn1 + [H] | 4.821 |
| aminomethyl | NCc1ccc(CO)nn1 | NCc1c[c]c(CO)nn1 + [H] | 4.823 |
| cyclopropyl | OCc1ccc(C2CC2)nn1 | OCc1[c]cc(C2CC2)nn1 + [H] | 4.825 |
| benzyl | OCc1ccc(Cc2ccccc2)nn1 | OCc1[c]cc(Cc2ccccc2)nn1 + [H] | 4.829 |
| H | OCc1cccnn1 | OCc1[c]ccnn1 + [H] | 4.830 |
| methylthio | CSc1ccc(CO)nn1 | CSc1c[c]c(CO)nn1 + [H] | 4.843 |
| mercapto | OCc1ccc(S)nn1 | OCc1[c]cc(S)nn1 + [H] | 4.846 |
| bromo | OCc1ccc(Br)nn1 | OCc1[c]cc(Br)nn1 + [H] | 4.847 |
| methoxy | COc1ccc(CO)nn1 | COc1c[c]c(CO)nn1 + [H] | 4.848 |
| methoxycarbonyl | COC(=O)c1ccc(CO)nn1 | COC(=O)c1c[c]c(CO)nn1 + [H] | 4.851 |
| acetamido | CC(=O)Nc1ccc(CO)nn1 | CC(=O)Nc1c[c]c(CO)nn1 + [H] | 4.857 |
| hydroxymethyl | OCc1ccc(CO)nn1 | OCc1[c]cc(CO)nn1 + [H] | 4.859 |
| acetoxy | CC(=O)Oc1ccc(CO)nn1 | CC(=O)Oc1c[c]c(CO)nn1 + [H] | 4.860 |
| carbamoyl | NC(=O)c1ccc(CO)nn1 | NC(=O)c1c[c]c(CO)nn1 + [H] | 4.861 |
| fluoro | OCc1ccc(F)nn1 | OCc1[c]cc(F)nn1 + [H] | 4.867 |
| methylsulfonyl | CS(=O)(=O)c1ccc(CO)nn1 | CS(=O)(=O)c1c[c]c(CO)nn1 + [H] | 4.870 |
| cyano | N#Cc1ccc(CO)nn1 | N#Cc1c[c]c(CO)nn1 + [H] | 4.870 |
| trifluoromethyl | OCc1ccc(C(F)(F)F)nn1 | OCc1[c]cc(C(F)(F)F)nn1 + [H] | 4.871 |
| carboxy | O=C(O)c1ccc(CO)nn1 | O=C(O)c1c[c]c(CO)nn1 + [H] | 4.885 |
| nitro | O=[N+]([O-])c1ccc(CO)nn1 | O=[N+]([O-])c1c[c]c(CO)nn1 + [H] | 4.889 |

| substituent | molecule | product | bond dissociation enthalpy (eV) |
| --- | --- | --- | --- |
| H | CC(=O)Nc1cccc(C(C)(C)C)c1 | C[C]=O + CC(C)(C)c1cccc([NH])c1 | 3.595 |
| methyl | CCC(=O)Nc1cccc(C(C)(C)C)c1 | CC[C]=O + CC(C)(C)c1cccc([NH])c1 | 3.599 |
| ethyl | CCCC(=O)Nc1cccc(C(C)(C)C)c1 | CCC[C]=O + CC(C)(C)c1cccc([NH])c1 | 3.616 |
| isopropyl | CC(C)CC(=O)Nc1cccc(C(C)(C)C)c1 | CC(C)C[C]=O + CC(C)(C)c1cccc([NH])c1 | 3.622 |
| cyclopropyl | CC(C)(C)c1cccc(NC(=O)CC2CC2)c1 | CC(C)(C)c1cccc([NH])c1 + O=[C]CC1CC1 | 3.654 |
| bromo | CC(C)(C)c1cccc(NC(=O)CBr)c1 | CC(C)(C)c1cccc([NH])c1 + O=[C]CBr | 3.665 |
| trifluoromethyl | CC(C)(C)c1cccc(NC(=O)CC(F)(F)F)c1 | CC(C)(C)c1cccc([NH])c1 + O=[C]CC(F)(F)F | 3.676 |
| hydroxymethyl | CC(C)(C)c1cccc(NC(=O)CCO)c1 | CC(C)(C)c1cccc([NH])c1 + O=[C]CCO | 3.683 |
| acetoxy | CC(=O)OCC(=O)Nc1cccc(C(C)(C)C)c1 | CC(=O)OC[C]=O + CC(C)(C)c1cccc([NH])c1 | 3.685 |
| mercapto | CC(C)(C)c1cccc(NC(=O)CS)c1 | CC(C)(C)c1cccc([NH])c1 + O=[C]CS | 3.692 |
| amino | CC(C)(C)c1cccc(NC(=O)CN)c1 | CC(C)(C)c1cccc([NH])c1 + NC[C]=O | 3.695 |
| chloro | CC(C)(C)c1cccc(NC(=O)CCl)c1 | CC(C)(C)c1cccc([NH])c1 + O=[C]CCl | 3.712 |
| acetyl | CC(=O)CC(=O)Nc1cccc(C(C)(C)C)c1 | CC(=O)C[C]=O + CC(C)(C)c1cccc([NH])c1 | 3.737 |
| formyl | CC(C)(C)c1cccc(NC(=O)CC=O)c1 | CC(C)(C)c1cccc([NH])c1 + O=[C]CC=O | 3.743 |
| carbamoyl | CC(C)(C)c1cccc(NC(=O)CC(N)=O)c1 | CC(C)(C)c1cccc([NH])c1 + NC(=O)C[C]=O | 3.760 |
| methoxycarbonyl | COC(=O)CC(=O)Nc1cccc(C(C)(C)C)c1 | COC(=O)C[C]=O + CC(C)(C)c1cccc([NH])c1 | 3.777 |
| carboxy | CC(C)(C)c1cccc(NC(=O)CC(=O)O)c1 | CC(C)(C)c1cccc([NH])c1 + O=[C]CC(=O)O | 3.781 |
| fluoro | CC(C)(C)c1cccc(NC(=O)CF)c1 | CC(C)(C)c1cccc([NH])c1 + O=[C]CF | 3.781 |
| cyano | CC(C)(C)c1cccc(NC(=O)CC#N)c1 | CC(C)(C)c1cccc([NH])c1 + N#CC[C]=O | 3.793 |
| methylsulfonyl | CC(C)(C)c1cccc(NC(=O)CS(C)(=O)=O)c1 | CC(C)(C)c1cccc([NH])c1 + CS(=O)(=O)C[C]=O | 3.854 |

### Loss of hydrogen chloride

| substituent | molecule | product | reaction enthalpy (eV) |
| --- | --- | --- | --- |
| cyano | N#CC(Cl)Cc1ccco1 | N#CC=Cc1ccco1 + Cl | 0.189 |
| 4-chlorophenyl | Clc1ccc(C(Cl)Cc2ccco2)cc1 | Clc1ccc(C=Cc2ccco2)cc1 + Cl | 0.372 |
| 4-fluorophenyl | Fc1ccc(C(Cl)Cc2ccco2)cc1 | Fc1ccc(C=Cc2ccco2)cc1 + Cl | 0.379 |
| chloro | ClC(Cl)Cc1ccco1 | ClC=Cc1ccco1 + Cl | 0.435 |
| amino | NC(Cl)Cc1ccco1 | NC=Cc1ccco1 + Cl | 0.442 |
| H | ClCCc1ccco1 | C=Cc1ccco1 + Cl | 0.503 |